Computed vibrations of C=CCC(=C)CO/C=C/C#N, C9H11NO (gas phase, harmonic):

Frequencies (harmonic, cm-1): 30, 56, 63, 86, 105, 152, 189, 236, 256, 303, 364, 398, 480, 505, 513, 521, 623, 679, 738, 794, 886, 912, 936, 943, 964, 977, 1001, 1019, 1026, 1048, 1060, 1126, 1229, 1265, 1279, 1294, 1306, 1317, 1327, 1365, 1436, 1452, 1458, 1483, 1505, 1677, 1689, 1716, 2277, 3002, 3028, 3049, 3083, 3141, 3152, 3159, 3212, 3231, 3238, 3256
Zero-point energy: 112.4 kcal/mol
Entropy at 298.15 K (vibrations below 60 cm^-1 counted as 60): 459.0 J/(mol K)
Rotational constants (GHz): 1.916, 0.468, 0.386